# Calculated vibrations (gas phase, harmonic)

## CC#C/C=C(\C(C)=O)C1CC1, C10H12O

Frequencies (harmonic, cm-1): 27, 33, 58, 75, 80, 180, 202, 220, 251, 296, 307, 372, 408, 412, 460, 520, 593, 665, 717, 779, 814, 843, 882, 896, 938, 988, 1047, 1052, 1052, 1057, 1071, 1084, 1125, 1136, 1200, 1218, 1232, 1269, 1363, 1400, 1419, 1431, 1466, 1473, 1483, 1489, 1490, 1517, 1653, 1722, 2289, 3047, 3053, 3122, 3123, 3128, 3147, 3152, 3161, 3162, 3180, 3233, 3246
Zero-point energy: 119.4 kcal/mol
Entropy at 298.15 K (vibrations below 60 cm^-1 counted as 60): 465.4 J/(mol K)
Rotational constants (GHz): 1.770, 0.639, 0.491

## CC#C/C=C(\C1CC1)P(C)C, C10H15P

Frequencies (harmonic, cm-1): 4, 45, 54, 66, 74, 150, 170, 203, 208, 234, 243, 268, 286, 299, 324, 404, 440, 461, 587, 683, 716, 731, 777, 801, 823, 827, 861, 881, 906, 921, 953, 965, 1042, 1052, 1056, 1057, 1079, 1124, 1142, 1199, 1202, 1228, 1309, 1324, 1331, 1408, 1418, 1468, 1470, 1473, 1476, 1485, 1490, 1492, 1513, 1625, 2290, 3027, 3030, 3045, 3117, 3117, 3119, 3120, 3125, 3132, 3139, 3144, 3151, 3169, 3231, 3245
Zero-point energy: 137.3 kcal/mol
Entropy at 298.15 K (vibrations below 60 cm^-1 counted as 60): 498.7 J/(mol K)
Rotational constants (GHz): 1.451, 0.554, 0.437